Computed positions (Å) and forces (eV/Å, ±0.009), one bond to hydrogen stretched or pressed. Atoms in the order of the SMILES, hydrogens last

molecule	bond	relaxed length (Å)	length (Å)	force on H, away from its neighbour (eV/Å)	energy above the relaxed shape (eV)
C[S@@](=O)C[C@H](F)CC#N	C4–H14	1.091	1.200	-2.626	0.159

## C[S@@](=O)C[C@H](F)CC#N

atom x y z Fx Fy Fz
C1 -1.912 -1.751 -0.786 -0.024 0.012 -0.019
S2 -1.285 -0.100 -1.093 0.018 -0.062 0.094
O3 -1.896 0.793 -0.077 -0.006 0.008 -0.016
C4 0.408 -0.442 -0.549 -0.105 -1.199 2.045
C5 1.179 0.857 -0.408 0.023 -0.090 0.091
F6 2.532 0.558 -0.475 -0.018 0.012 -0.006
C7 0.910 1.596 0.892 0.013 -0.002 0.030
C8 1.195 0.758 2.056 0.001 -0.006 0.023
N9 1.405 0.064 2.957 -0.003 0.018 -0.019
H10 -1.381 -2.462 -1.417 0.012 -0.006 0.000
H11 -2.967 -1.738 -1.045 0.006 0.003 -0.004
H12 -1.784 -1.983 0.270 0.005 0.015 -0.007
H13 0.872 -1.053 -1.325 0.000 -0.041 0.074
H14 0.381 -1.048 0.486 0.095 1.328 -2.264
H15 0.958 1.526 -1.243 -0.011 -0.007 -0.014
H16 -0.142 1.880 0.916 -0.015 0.003 -0.004
H17 1.528 2.491 0.934 0.010 0.011 -0.005